# Computed geometry (isolated molecules, Å, at the energy minimum)

## OCc1cc(CF)n[nH]1, C5H7FN2O

Rotational constants (GHz): 4.642, 0.816, 0.756

16
C5H7FN2O
O -2.1122 -1.5164 -1.7954
C -1.0428 -1.8604 -0.9270
C -0.3060 -0.6561 -0.4441
C 0.2315 -0.3179 0.7768
C 0.8148 0.9523 0.5745
C 1.5284 1.8148 1.5494
F 0.6596 2.2272 2.5567
N 0.6443 1.3723 -0.6757
N -0.0237 0.3751 -1.2745
H -2.7558 -1.0145 -1.2902
H -1.3851 -2.4394 -0.0678
H -0.3880 -2.4982 -1.5183
H 0.1998 -0.8942 1.6844
H 2.3447 1.2830 2.0360
H 1.9089 2.6994 1.0441
H -0.3184 0.4729 -2.2289

## OCc1cc([SiH3])n[nH]1, C4H8N2OSi

Rotational constants (GHz): 6.066, 0.815, 0.747

16
C4H8N2OSi
O 0.3039 -0.8211 -3.1605
C -0.1345 0.3033 -2.4113
C 0.0896 0.1256 -0.9472
C -0.6785 0.4195 0.1574
C 0.1018 0.0319 1.2758
Si -0.2989 0.1344 3.0869
N 1.2730 -0.4774 0.8715
N 1.2401 -0.3992 -0.4666
H -0.2222 -1.5782 -2.8937
H -1.1891 0.5221 -2.5863
H 0.4466 1.1427 -2.7898
H -1.6630 0.8539 0.1612
H -1.6740 0.6572 3.2112
H -0.2256 -1.1960 3.7167
H 0.6274 1.0465 3.7821
H 2.0033 -0.7654 -1.0073

## Oc1cc(-c2ccc(C(F)(F)F)cc2)[nH]n1, C10H7F3N2O

Rotational constants (GHz): 2.057, 0.196, 0.187

23
C10H7F3N2O
O 2.4787 4.0243 2.0060
C 1.5241 3.1549 1.6250
C 1.7436 1.9711 0.8986
C 0.4826 1.4211 0.7678
C 0.0312 0.1925 0.1179
C -1.0934 -0.4947 0.5812
C -1.5253 -1.6507 -0.0532
C -0.8272 -2.1348 -1.1531
C -1.2647 -3.4092 -1.8112
F -0.6822 -4.4796 -1.2509
F -0.9508 -3.4331 -3.1103
F -2.5855 -3.5927 -1.7143
C 0.3023 -1.4683 -1.6170
C 0.7251 -0.3083 -0.9863
N -0.3674 2.2616 1.4031
N 0.2514 3.3484 1.9217
H 2.0411 4.7337 2.4864
H 2.6804 1.5659 0.5641
H -1.6201 -0.1406 1.4570
H -2.3967 -2.1763 0.3083
H 0.8365 -1.8454 -2.4765
H 1.5855 0.2277 -1.3607
H -1.3692 2.2326 1.3964

## Oc1cc(-c2ccccc2)n[nH]1, C9H8N2O

Rotational constants (GHz): 3.222, 0.500, 0.433

20
C9H8N2O
O 1.9294 -3.1541 -2.3606
C 1.5122 -2.0432 -1.7198
C 0.4627 -1.7640 -0.8802
C 0.6300 -0.3879 -0.5721
C -0.2098 0.4514 0.2913
C -1.3413 -0.0747 0.9154
C -2.1334 0.7220 1.7341
C -1.8038 2.0562 1.9394
C -0.6771 2.5885 1.3182
C 0.1144 1.7947 0.5008
N 1.6972 0.1234 -1.1777
N 2.2195 -0.9115 -1.8758
H 1.3085 -3.8623 -2.1814
H -0.2972 -2.4449 -0.5431
H -1.6085 -1.1112 0.7628
H -3.0068 0.2994 2.2107
H -2.4182 2.6764 2.5764
H -0.4146 3.6257 1.4729
H 0.9899 2.2013 0.0159
H 3.0470 -0.7851 -2.4272

## Oc1cc(Br)[nH]n1, C3H3BrN2O

Rotational constants (GHz): 7.504, 0.844, 0.759

10
C3H3BrN2O
O 0.8962 1.6157 -1.3803
C 0.3044 0.7027 -0.5892
C 0.9763 -0.3135 0.1186
C -0.0486 -0.9650 0.7615
Br -0.0212 -2.4280 1.9052
N -1.2023 -0.3559 0.4349
N -1.0038 0.6871 -0.4094
H 0.2011 2.1824 -1.7288
H 2.0263 -0.5306 0.1543
H -2.1285 -0.5950 0.7331